**Deprotonation enthalpies (calculated, gas phase, 298.15 K, from a machine-learned potential, ±0.6 kcal/mol)**

COc1ccc2nc(C)[nH]c2c1

ion formed: atom, deprotonation enthalpy (kcal/mol)
- COc1ccc2nc(C)[n-]c2c1: N, 342.4

COc1ccc2nc(C3CC3)[nH]c2c1

- COc1ccc2nc(C3CC3)[n-]c2c1: N, 341.0

COc1ccc2nc(C=O)[nH]c2c1

- COc1ccc2nc(C=O)[n-]c2c1: N, 335.3

COc1ccc2nc(CN)[nH]c2c1

- COc1ccc2nc(CN)[n-]c2c1: N, 340.6

COc1ccc2nc(Cc3ccccc3)[nH]c2c1

- COc1ccc2nc(Cc3ccccc3)[n-]c2c1: N, 339.7

COc1ccc2nc(Cl)[nH]c2c1

- COc1ccc2nc(Cl)[n-]c2c1: N, 332.3